Conformers of C[C@@]1(N(N)C(N)=O)CN(/C=N/O)CS[C@H]1S, calculated (gas phase, atoms numbered as in the SMILES, hydrogens last, ±0.1 kcal/mol)

conformer  shape                                                                                                                         ΔE (kcal/mol)
1          C1-C2-N3-N4 -22°; C2-N3-N4-H20 64°; C2-N3-C5-N6 167°; N3-C5-N6-H22 7°; C8-N9-C10-N11 -6°                                      0.00
2          C1-C2-N3-N4 138°; C2-N3-N4-H20 -60°; C2-N3-C5-N6 -179°; N3-C5-N6-H22 15°; C8-N9-C10-N11 -3°; hydrogen bond N4-H···N11 2.28 Å  1.43
3          C1-C2-N3-N4 -20°; C2-N3-N4-H20 -107°; C2-N3-C5-N6 167°; N3-C5-N6-H22 23°; C8-N9-C10-N11 155°                                  3.91
4          C1-C2-N3-N4 -12°; C2-N3-N4-H20 -101°; C2-N3-C5-N6 172°; N3-C5-N6-H22 -170°; C8-N9-C10-N11 -7°                                 4.61
5          C1-C2-N3-N4 93°; C2-N3-N4-H20 110°; C2-N3-C5-N6 177°; N3-C5-N6-H22 36°; C8-N9-C10-N11 151°                                    6.34